Bond dissociation enthalpy by substituent (calculated, isolated molecules, 298.15 K, from a machine-learned potential, ±0.02 eV)

substituent: molecule | product | bond dissociation enthalpy (eV)
trimethylsilyl: C[Si](C)(C)C1C=COC=C1 | C[Si](C)(C)C1C=[C]OC=C1 + [H] | 4.898
dimethylphosphino: CP(C)C1C=COC=C1 | CP(C)C1C=[C]OC=C1 + [H] | 4.905
isopropyl: CC(C)C1C=COC=C1 | CC(C)C1C=[C]OC=C1 + [H] | 4.908
ethyl: CCC1C=COC=C1 | CCC1C=[C]OC=C1 + [H] | 4.917
2-oxopropyl: CC(=O)CC1C=COC=C1 | CC(=O)CC1C=[C]OC=C1 + [H] | 4.919
benzyl: C1=CC(Cc2ccccc2)C=CO1 | [C]1=CC(Cc2ccccc2)C=CO1 + [H] | 4.919
methoxymethyl: COCC1C=COC=C1 | COCC1C=[C]OC=C1 + [H] | 4.920
methyl: CC1C=COC=C1 | CC1C=[C]OC=C1 + [H] | 4.922
2-hydroxyethyl: OCCC1C=COC=C1 | OCCC1C=[C]OC=C1 + [H] | 4.923
2-furyl: C1=CC(c2ccco2)C=CO1 | [C]1=CC(c2ccco2)C=CO1 + [H] | 4.924
acetamido: CC(=O)NC1C=COC=C1 | CC(=O)NC1C=[C]OC=C1 + [H] | 4.925
carboxymethyl: O=C(O)CC1C=COC=C1 | O=C(O)CC1C=[C]OC=C1 + [H] | 4.925
4-fluorophenyl: Fc1ccc(C2C=COC=C2)cc1 | Fc1ccc(C2C=[C]OC=C2)cc1 + [H] | 4.927
2-thienyl: C1=CC(c2cccs2)C=CO1 | [C]1=CC(c2cccs2)C=CO1 + [H] | 4.930
4-pyridyl: C1=CC(c2ccncc2)C=CO1 | [C]1=CC(c2ccncc2)C=CO1 + [H] | 4.932
methylsulfinyl: CS(=O)C1C=COC=C1 | CS(=O)C1C=[C]OC=C1 + [H] | 4.941
hydroxymethyl: OCC1C=COC=C1 | OCC1C=[C]OC=C1 + [H] | 4.944
chloro: ClC1C=COC=C1 | ClC1C=[C]OC=C1 + [H] | 4.954
methylsulfonyl: CS(=O)(=O)C1C=COC=C1 | CS(=O)(=O)C1C=[C]OC=C1 + [H] | 4.956
nitro: O=[N+]([O-])C1C=COC=C1 | O=[N+]([O-])C1C=[C]OC=C1 + [H] | 4.964

trifluoromethyl: CSCC(C)CC(F)(F)F | [CH2]C(CSC)CC(F)(F)F + [H] | 4.387
ethyl: CCCC(C)CSC | [CH2]C(CCC)CSC + [H] | 4.395
methyl: CCC(C)CSC | [CH2]C(CC)CSC + [H] | 4.399
acetoxy: CSCC(C)COC(C)=O | [CH2]C(COC(C)=O)CSC + [H] | 4.399
cyclopropyl: CSCC(C)CC1CC1 | [CH2]C(CSC)CC1CC1 + [H] | 4.402
formyl: CSCC(C)CC=O | [CH2]C(CC=O)CSC + [H] | 4.405
phenyl: CSCC(C)Cc1ccccc1 | [CH2]C(CSC)Cc1ccccc1 + [H] | 4.408
acetamido: CSCC(C)CNC(C)=O | [CH2]C(CNC(C)=O)CSC + [H] | 4.414
methoxy: COCC(C)CSC | [CH2]C(COC)CSC + [H] | 4.414
hydroxy: CSCC(C)CO | [CH2]C(CO)CSC + [H] | 4.414
H: CSCC(C)C | [CH2]C(C)CSC + [H] | 4.416
acetyl: CSCC(C)CC(C)=O | [CH2]C(CSC)CC(C)=O + [H] | 4.417
methoxycarbonyl: COC(=O)CC(C)CSC | [CH2]C(CSC)CC(=O)OC + [H] | 4.419
fluoro: CSCC(C)CF | [CH2]C(CF)CSC + [H] | 4.426
bromo: CSCC(C)CBr | [CH2]C(CBr)CSC + [H] | 4.427
chloro: CSCC(C)CCl | [CH2]C(CCl)CSC + [H] | 4.427
carbamoyl: CSCC(C)CC(N)=O | [CH2]C(CSC)CC(N)=O + [H] | 4.431
carboxy: CSCC(C)CC(=O)O | [CH2]C(CSC)CC(=O)O + [H] | 4.432
nitro: CSCC(C)C[N+](=O)[O-] | [CH2]C(CSC)C[N+](=O)[O-] + [H] | 4.439
mercapto: CSCC(C)CS | [CH2]C(CS)CSC + [H] | 4.446

amino: C=CCC(=O)CN | C=CCC(=O)[CH]N + [H] | 3.305
dimethylamino: C=CCC(=O)CN(C)C | C=CCC(=O)[CH]N(C)C + [H] | 3.370
2-furyl: C=CCC(=O)Cc1ccco1 | C=CCC(=O)[CH]c1ccco1 + [H] | 3.419
4-aminophenyl: C=CCC(=O)Cc1ccc(N)cc1 | C=CCC(=O)[CH]c1ccc(N)cc1 + [H] | 3.525
mercapto: C=CCC(=O)CS | C=CCC(=O)[CH]S + [H] | 3.538
phenyl: C=CCC(=O)Cc1ccccc1 | C=CCC(=O)[CH]c1ccccc1 + [H] | 3.635
ethynyl: C#CCC(=O)CC=C | C#C[CH]C(=O)CC=C + [H] | 3.648
dimethylphosphino: C=CCC(=O)CP(C)C | C=CCC(=O)[CH]P(C)C + [H] | 3.872
formyl: C=CCC(=O)CC=O | C=CCC(=O)[CH]C=O + [H] | 3.876
chloro: C=CCC(=O)CCl | C=CCC(=O)[CH]Cl + [H] | 3.884
oxiranyl: C=CCC(=O)CC1CO1 | C=CCC(=O)[CH]C1CO1 + [H] | 3.931
bromo: C=CCC(=O)CBr | C=CCC(=O)[CH]Br + [H] | 3.958
isopropyl: C=CCC(=O)CC(C)C | C=CCC(=O)[CH]C(C)C + [H] | 3.993
H: C=CCC(C)=O | [CH2]C(=O)CC=C + [H] | 4.169
trifluoromethyl: C=CCC(=O)CC(F)(F)F | C=CCC(=O)[CH]C(F)(F)F + [H] | 4.245